# Computed effects of one substituent (gas phase, 298.15 K, from a machine-learned potential, ±0.6 kcal/mol)

## Bond dissociation enthalpy

substituent,molecule,product,bond dissociation enthalpy (kcal/mol)
mercapto,SCNc1ccccc1,SCNc1[c]cccc1 + [H],112.0
acetoxy,CC(=O)OCNc1ccccc1,CC(=O)OCNc1[c]cccc1 + [H],113.4
dimethylamino,CN(C)CNc1ccccc1,CN(C)CNc1[c]cccc1 + [H],112.3
tert-butyl,CC(C)(C)CNc1ccccc1,CC(C)(C)CNc1[c]cccc1 + [H],112.1
phenyl,c1ccc(CNc2ccccc2)cc1,[c]1ccccc1NCc1ccccc1 + [H],112.7
nitro,O=[N+]([O-])CNc1ccccc1,O=[N+]([O-])CNc1[c]cccc1 + [H],112.5
formyl,O=CCNc1ccccc1,O=CCNc1[c]cccc1 + [H],112.6
benzyl,c1ccc(CCNc2ccccc2)cc1,[c]1ccccc1NCCc1ccccc1 + [H],112.2
acetamido,CC(=O)NCNc1ccccc1,CC(=O)NCNc1[c]cccc1 + [H],111.5
methyl,CCNc1ccccc1,CCNc1[c]cccc1 + [H],112.6
chloro,ClCNc1ccccc1,ClCNc1[c]cccc1 + [H],112.8
methylsulfonyl,CS(=O)(=O)CNc1ccccc1,CS(=O)(=O)CNc1[c]cccc1 + [H],112.0

substituent,molecule,product,bond dissociation enthalpy (kcal/mol)
cyclopropyl,CCc1cccc(NCC2CC2)c1,CCc1[c]ccc(NCC2CC2)c1 + [H],113.5
ethyl,CCCNc1cccc(CC)c1,CCCNc1cc[c]c(CC)c1 + [H],113.6
methoxy,CCc1cccc(NCOC)c1,CCc1[c]ccc(NCOC)c1 + [H],113.5
bromo,CCc1cccc(NCBr)c1,CCc1[c]ccc(NCBr)c1 + [H],113.6
formyl,CCc1cccc(NCC=O)c1,CCc1[c]ccc(NCC=O)c1 + [H],113.6
isopropyl,CCc1cccc(NCC(C)C)c1,CCc1[c]ccc(NCC(C)C)c1 + [H],113.6
acetoxy,CCc1cccc(NCOC(C)=O)c1,CCc1[c]ccc(NCOC(C)=O)c1 + [H],113.6
carboxy,CCc1cccc(NCC(=O)O)c1,CCc1[c]ccc(NCC(=O)O)c1 + [H],113.6
ethynyl,C#CCNc1cccc(CC)c1,C#CCNc1cc[c]c(CC)c1 + [H],113.6
chloro,CCc1cccc(NCCl)c1,CCc1[c]ccc(NCCl)c1 + [H],113.6
trifluoromethyl,CCc1cccc(NCC(F)(F)F)c1,CCc1[c]ccc(NCC(F)(F)F)c1 + [H],113.7
phenyl,CCc1cccc(NCc2ccccc2)c1,CCc1[c]ccc(NCc2ccccc2)c1 + [H],113.5

## Hydrolysis of the C(=O)-N bond with O

substituent,molecule,product,reaction enthalpy (kcal/mol)
dimethylamino,CC(=O)OCC(=O)N(C)CN(C)C,CC(=O)OCC(=O)O + CNCN(C)C,7.2
4-methoxyphenyl,COc1ccc(CN(C)C(=O)COC(C)=O)cc1,CC(=O)OCC(=O)O + CNCc1ccc(OC)cc1,7.9
cyclopropyl,CC(=O)OCC(=O)N(C)CC1CC1,CC(=O)OCC(=O)O + CNCC1CC1,6.5
methoxy,COCN(C)C(=O)COC(C)=O,CC(=O)OCC(=O)O + CNCOC,5.8
acetoxy,CC(=O)OCC(=O)N(C)COC(C)=O,CC(=O)OCC(=O)O + CNCOC(C)=O,3.2
acetyl,CC(=O)CN(C)C(=O)COC(C)=O,CC(=O)OCC(=O)O + CNCC(C)=O,6.5
vinyl,C=CCN(C)C(=O)COC(C)=O,C=CCNC + CC(=O)OCC(=O)O,6.8
methoxymethyl,COCCN(C)C(=O)COC(C)=O,CC(=O)OCC(=O)O + CNCCOC,6.8
aminomethyl,CC(=O)OCC(=O)N(C)CCN,CC(=O)OCC(=O)O + CNCCN,8.1
methylsulfonyl,CC(=O)OCC(=O)N(C)CS(C)(=O)=O,CC(=O)OCC(=O)O + CNCS(C)(=O)=O,7.8
cyanomethyl,CC(=O)OCC(=O)N(C)CCC#N,CC(=O)OCC(=O)O + CNCCC#N,6.4
amino,CC(=O)OCC(=O)N(C)CN,CC(=O)OCC(=O)O + CNCN,7.2